Calculated reaction enthalpies from bond strengths (isolated molecules, 298.15 K, bond dissociation enthalpies in kcal/mol, machine-learned potential, ±0.5 kcal/mol)

COC(=O)CC(F)=C=O + C (methane) → CCC(=O)OC + O=C=CF: ΔH 3.9 kcal/mol
  broken: C-C in COC(=O)CC(F)=C=O 87.4, C-H in C (methane) 104.7
  formed: C-C in CCC(=O)OC 86.6, C-H in O=C=CF 101.6